Relaxed molecules: calculated positions (Å); atoms in the order of the SMILES, hydrogens last

C=CO[C@H](S)/C=C/O:

Double bonds: C1=C2, C6=C7

Angles: C1–C2–O3 129°, C2–O3–C4 117°, O3–C4–S5 112°, O3–C4–C6 108°, S5–C4–C6 107°, C4–C6–C7 121°, C6–C7–O8 126°

C4 [C@H]: H12, S5, C6 anticlockwise seen from O3
C6=C7 E: C4 and O8 on opposite sides

| atom | x (Å) | y (Å) | z (Å) |
| --- | --- | --- | --- |
| C1 | -0.592 | 0.553 | 2.570 |
| C2 | -1.042 | -0.485 | 1.862 |
| O3 | -0.869 | -0.746 | 0.543 |
| C4 | -0.142 | 0.203 | -0.216 |
| S5 | -1.168 | 1.651 | -0.664 |
| C6 | 0.284 | -0.448 | -1.482 |
| C7 | 1.567 | -0.495 | -1.838 |
| O8 | 2.064 | -1.038 | -2.975 |
| H9 | -0.012 | 1.362 | 2.153 |
| H10 | -0.814 | 0.581 | 3.623 |
| H11 | -1.624 | -1.273 | 2.318 |
| H12 | 0.724 | 0.539 | 0.353 |
| H13 | -1.573 | 1.937 | 0.580 |
| H14 | -0.495 | -0.869 | -2.106 |
| H15 | 2.353 | -0.080 | -1.223 |
| H16 | 1.339 | -1.389 | -3.500 |

C[C@H](CC(=O)O)O[N+](=O)[O-]:

Double bonds: C4=O5, N8=O9

Angles: C1–C2–C3 113°, C1–C2–O7 104°, C3–C2–O7 109°, C2–C3–C4 112°, C3–C4–O5 126°, C3–C4–O6 111°, O5–C4–O6 123°, C2–O7–N8 115°, O7–N8–O9 118°, O7–N8–O10 113°, O9–N8–O10 129°

C2 [C@H]: H14, C3, O7 anticlockwise seen from C1

| atom | x (Å) | y (Å) | z (Å) |
| --- | --- | --- | --- |
| C1 | 0.379 | 1.202 | 1.363 |
| C2 | 0.077 | -0.096 | 0.650 |
| C3 | -0.350 | 0.100 | -0.793 |
| C4 | 0.809 | 0.478 | -1.673 |
| O5 | 1.960 | 0.532 | -1.332 |
| O6 | 0.404 | 0.748 | -2.928 |
| O7 | -1.027 | -0.661 | 1.403 |
| N8 | -1.226 | -2.035 | 1.206 |
| O9 | -0.461 | -2.618 | 0.477 |
| O10 | -2.166 | -2.458 | 1.817 |
| H11 | 0.676 | 1.011 | 2.392 |
| H12 | 1.195 | 1.705 | 0.849 |
| H13 | -0.497 | 1.848 | 1.365 |
| H14 | 0.922 | -0.776 | 0.704 |
| H15 | -1.119 | 0.870 | -0.869 |
| H16 | -0.774 | -0.818 | -1.201 |
| H17 | 1.199 | 0.966 | -3.431 |

CC/C(=N/CC(N)=O)OC:

Double bonds: C3=N4, C6=O8

Angles: C1–C2–C3 113°, C2–C3–N4 122°, C2–C3–O9 119°, N4–C3–O9 120°, C3–N4–C5 118°, N4–C5–C6 112°, C5–C6–N7 115°, C5–C6–O8 121°, N7–C6–O8 124°, C3–O9–C10 120°

C3=N4 Z: O9 and C5 on the same side

| atom | x (Å) | y (Å) | z (Å) |
| --- | --- | --- | --- |
| C1 | -1.914 | 1.566 | -0.310 |
| C2 | -0.479 | 1.772 | 0.143 |
| C3 | 0.317 | 0.499 | 0.172 |
| N4 | -0.196 | -0.612 | -0.153 |
| C5 | 0.656 | -1.787 | -0.095 |
| C6 | -0.077 | -3.054 | -0.498 |
| N7 | -1.378 | -2.886 | -0.822 |
| O8 | 0.496 | -4.128 | -0.514 |
| O9 | 1.619 | 0.552 | 0.558 |
| C10 | 2.200 | 1.801 | 0.913 |
| H11 | -1.945 | 1.151 | -1.314 |
| H12 | -2.431 | 0.874 | 0.350 |
| H13 | -2.444 | 2.516 | -0.308 |
| H14 | -0.460 | 2.218 | 1.140 |
| H15 | 0.025 | 2.483 | -0.515 |
| H16 | 1.519 | -1.692 | -0.757 |
| H17 | 1.054 | -1.950 | 0.908 |
| H18 | -1.765 | -1.961 | -0.803 |
| H19 | -1.910 | -3.683 | -1.114 |
| H20 | 3.226 | 1.577 | 1.183 |
| H21 | 1.693 | 2.249 | 1.766 |
| H22 | 2.193 | 2.496 | 0.074 |

OB(O)NC(=S)NF:

Double bond: C5=S6

Angles: O1–B2–O3 123°, O1–B2–N4 124°, O3–B2–N4 113°, B2–N4–C5 128°, N4–C5–S6 129°, N4–C5–N7 115°, S6–C5–N7 116°, C5–N7–F8 113°

| atom | x (Å) | y (Å) | z (Å) |
| --- | --- | --- | --- |
| O1 | 2.178 | -0.335 | 0.364 |
| B2 | 1.121 | 0.368 | 0.808 |
| O3 | 1.217 | 1.279 | 1.811 |
| N4 | -0.235 | 0.235 | 0.273 |
| C5 | -0.656 | -0.560 | -0.719 |
| S6 | 0.225 | -1.616 | -1.641 |
| N7 | -2.031 | -0.563 | -0.940 |
| F8 | -2.649 | 0.636 | -0.520 |
| H9 | 1.928 | -0.942 | -0.353 |
| H10 | 2.110 | 1.343 | 2.153 |
| H11 | -0.949 | 0.817 | 0.684 |
| H12 | -2.260 | -0.661 | -1.922 |

CC#C[C@H]1N[C@@H]1Cc1ccccc1:

Triple bond: C2#C3
Aromatic bonds: C8:C9, C8:C13, C9:C10, C10:C11, C11:C12, C12:C13

Angles: C1–C2–C3 180°, C2–C3–C4 178°, C3–C4–N5 119°, C3–C4–C6 120°, N5–C4–C6 59°, C4–N5–C6 60°, C4–C6–N5 60°, C4–C6–C7 121°, N5–C6–C7 116°, C6–C7–C8 111°, C7–C8–C9 120°, C7–C8–C13 121°, C9–C8–C13 119°, C8–C9–C10 121°, C9–C10–C11 120°, C10–C11–C12 120°, C11–C12–C13 120°, C8–C13–C12 121°

| atom | x (Å) | y (Å) | z (Å) |
| --- | --- | --- | --- |
| C1 | 3.757 | 3.846 | -1.255 |
| C2 | 2.820 | 3.046 | -0.472 |
| C3 | 2.050 | 2.382 | 0.178 |
| C4 | 1.102 | 1.606 | 0.936 |
| N5 | -0.318 | 1.590 | 0.510 |
| C6 | 0.502 | 0.388 | 0.336 |
| C7 | 0.119 | -0.793 | 1.190 |
| C8 | -1.010 | -1.574 | 0.573 |
| C9 | -2.317 | -1.088 | 0.633 |
| C10 | -3.358 | -1.782 | 0.030 |
| C11 | -3.106 | -2.972 | -0.647 |
| C12 | -1.807 | -3.463 | -0.715 |
| C13 | -0.768 | -2.765 | -0.108 |
| H14 | 4.619 | 4.122 | -0.650 |
| H15 | 4.113 | 3.289 | -2.120 |
| H16 | 3.284 | 4.760 | -1.608 |
| H17 | 1.223 | 1.632 | 2.010 |
| H18 | -0.389 | 2.086 | -0.372 |
| H19 | 0.823 | 0.155 | -0.672 |
| H20 | 0.989 | -1.438 | 1.323 |
| H21 | -0.174 | -0.420 | 2.172 |
| H22 | -2.510 | -0.158 | 1.151 |
| H23 | -4.366 | -1.397 | 0.088 |
| H24 | -3.917 | -3.514 | -1.114 |
| H25 | -1.604 | -4.388 | -1.236 |
| H26 | 0.242 | -3.153 | -0.159 |

O=C(/C=C(/O)c1ccc(F)cc1)Cc1ccco1:

Double bonds: O1=C2, C3=C4
Aromatic bonds: C6:C7, C6:C12, C7:C8, C8:C9, C9:C11, C11:C12, C14:C15, C14:O18, C15:C16, C16:C17, C17:O18

Angles: O1–C2–C3 125°, O1–C2–C13 120°, C3–C2–C13 115°, C2–C3–C4 125°, C3–C4–O5 117°, C3–C4–C6 127°, O5–C4–C6 115°, C4–C6–C7 120°, C4–C6–C12 121°, C7–C6–C12 119°, C6–C7–C8 121°, C7–C8–C9 118°, C8–C9–F10 119°, C8–C9–C11 122°, F10–C9–C11 119°, C9–C11–C12 119°, C6–C12–C11 120°, C2–C13–C14 112°, C13–C14–C15 134°, C13–C14–O18 116°, C15–C14–O18 110°, C14–C15–C16 107°, C15–C16–C17 106°, C16–C17–O18 111°, C14–O18–C17 107°

C3=C4 E: C2 and O5 on opposite sides

| atom | x (Å) | y (Å) | z (Å) |
| --- | --- | --- | --- |
| O1 | -1.091 | -1.619 | -0.713 |
| C2 | -0.352 | -0.872 | -1.325 |
| C3 | -0.348 | 0.591 | -1.203 |
| C4 | -0.941 | 1.292 | -0.219 |
| O5 | -0.970 | 2.645 | -0.346 |
| C6 | -1.552 | 0.762 | 1.015 |
| C7 | -2.802 | 1.227 | 1.425 |
| C8 | -3.372 | 0.779 | 2.611 |
| C9 | -2.664 | -0.128 | 3.376 |
| F10 | -3.201 | -0.561 | 4.525 |
| C11 | -1.417 | -0.603 | 3.003 |
| C12 | -0.864 | -0.154 | 1.814 |
| C13 | 0.662 | -1.435 | -2.317 |
| C14 | 2.039 | -0.970 | -2.014 |
| C15 | 2.969 | -0.260 | -2.699 |
| C16 | 4.090 | -0.105 | -1.822 |
| C17 | 3.751 | -0.729 | -0.669 |
| O18 | 2.504 | -1.263 | -0.764 |
| H19 | 0.163 | 1.154 | -1.973 |
| H20 | -1.244 | 3.024 | 0.495 |
| H21 | -3.349 | 1.924 | 0.802 |
| H22 | -4.344 | 1.117 | 2.937 |
| H23 | -0.901 | -1.308 | 3.637 |
| H24 | 0.104 | -0.514 | 1.498 |
| H25 | 0.586 | -2.521 | -2.281 |
| H26 | 0.401 | -1.099 | -3.321 |
| H27 | 2.868 | 0.105 | -3.707 |
| H28 | 5.018 | 0.401 | -2.023 |
| H29 | 4.257 | -0.882 | 0.265 |

C=CC/C=C/CP(=O)(OC)OC:

Double bonds: C1=C2, C4=C5, P7=O8

Angles: C1–C2–C3 124°, C2–C3–C4 112°, C3–C4–C5 124°, C4–C5–C6 124°, C5–C6–P7 111°, C6–P7–O8 115°, C6–P7–O9 106°, C6–P7–O11 101°, O8–P7–O9 114°, O8–P7–O11 117°, O9–P7–O11 102°, P7–O9–C10 120°, P7–O11–C12 118°

C4=C5 E: C3 and C6 on opposite sides

| atom | x (Å) | y (Å) | z (Å) |
| --- | --- | --- | --- |
| C1 | 0.322 | 1.602 | 4.812 |
| C2 | -0.091 | 0.631 | 4.000 |
| C3 | 0.647 | 0.182 | 2.772 |
| C4 | -0.150 | 0.438 | 1.526 |
| C5 | -0.620 | -0.519 | 0.724 |
| C6 | -1.410 | -0.248 | -0.520 |
| P7 | -0.488 | -0.746 | -1.974 |
| O8 | -0.074 | -2.149 | -2.004 |
| O9 | 0.721 | 0.275 | -2.108 |
| C10 | 2.029 | -0.107 | -1.663 |
| O11 | -1.456 | -0.264 | -3.123 |
| C12 | -1.096 | -0.553 | -4.481 |
| H13 | 1.250 | 2.128 | 4.630 |
| H14 | -0.254 | 1.895 | 5.678 |
| H15 | -1.029 | 0.126 | 4.203 |
| H16 | 1.600 | 0.713 | 2.720 |
| H17 | 0.867 | -0.886 | 2.839 |
| H18 | -0.369 | 1.476 | 1.297 |
| H19 | -0.405 | -1.559 | 0.945 |
| H20 | -1.652 | 0.811 | -0.611 |
| H21 | -2.340 | -0.817 | -0.529 |
| H22 | 2.140 | 0.138 | -0.609 |
| H23 | 2.741 | 0.463 | -2.252 |
| H24 | 2.181 | -1.172 | -1.814 |
| H25 | -1.955 | -0.291 | -5.089 |
| H26 | -0.238 | 0.048 | -4.772 |
| H27 | -0.867 | -1.611 | -4.591 |

ClC/C=C/C=C\C=C\[C@H]1CO1:

Double bonds: C3=C4, C5=C6, C7=C8

Angles: Cl1–C2–C3 111°, C2–C3–C4 123°, C3–C4–C5 123°, C4–C5–C6 126°, C5–C6–C7 126°, C6–C7–C8 123°, C7–C8–C9 123°, C8–C9–C10 121°, C8–C9–O11 116°, C10–C9–O11 59°, C9–C10–O11 60°, C9–O11–C10 62°

C3=C4 E: C2 and C5 on opposite sides
C5=C6 Z: C4 and C7 on the same side
C7=C8 E: C6 and C9 on opposite sides

| atom | x (Å) | y (Å) | z (Å) |
| --- | --- | --- | --- |
| Cl1 | 3.114 | 1.252 | 4.522 |
| C2 | 2.446 | -0.149 | 3.613 |
| C3 | 1.023 | 0.084 | 3.261 |
| C4 | 0.578 | 0.121 | 1.996 |
| C5 | -0.815 | 0.328 | 1.661 |
| C6 | -1.342 | 0.334 | 0.417 |
| C7 | -0.617 | 0.130 | -0.820 |
| C8 | -1.212 | 0.140 | -2.023 |
| C9 | -0.487 | -0.090 | -3.278 |
| C10 | -1.155 | -0.678 | -4.442 |
| O11 | -0.886 | 0.720 | -4.395 |
| H12 | 3.062 | -0.275 | 2.728 |
| H13 | 2.570 | -1.006 | 4.268 |
| H14 | 0.332 | 0.227 | 4.085 |
| H15 | 1.292 | -0.013 | 1.192 |
| H16 | -1.485 | 0.491 | 2.497 |
| H17 | -2.408 | 0.505 | 0.317 |
| H18 | 0.452 | -0.042 | -0.774 |
| H19 | -2.278 | 0.323 | -2.106 |
| H20 | 0.586 | -0.222 | -3.192 |
| H21 | -2.203 | -0.944 | -4.367 |
| H22 | -0.571 | -1.236 | -5.163 |